Distorted molecules: computed positions (Å) and forces (meV/Å, ±9); atoms in the order of the SMILES, hydrogens last

O=C[C@H](Cc1ccncc1)C(=O)O:

Energy above the relaxed shape: 2016 meV

Positions:
O1 1.371 1.883 -1.036
C2 1.699 0.731 -1.146
C3 1.416 -0.319 -0.078
C4 0.416 0.151 0.972
C5 -0.985 0.176 0.426
C6 -1.742 -0.993 0.355
C7 -3.024 -0.943 -0.178
N8 -3.595 0.174 -0.635
C9 -2.866 1.290 -0.560
C10 -1.575 1.343 -0.046
C11 2.682 -0.742 0.308
O12 3.009 -0.677 1.707
O13 3.596 -1.170 -0.401
H14 2.244 0.372 -2.033
H15 1.045 -1.202 -0.610
H16 0.471 -0.525 1.823
H17 0.708 1.140 1.318
H18 -1.346 -1.932 0.719
H19 -3.624 -1.842 -0.235
H20 -3.339 2.191 -0.931
H21 -1.034 2.278 -0.025
H22 4.419 -1.392 0.055

Forces:
O1 80 -157 2
C2 -521 481 -481
C3 -2544 555 -2354
C4 287 -118 341
C5 17 -58 -129
C6 -8 29 -19
C7 33 -2 27
N8 3 10 -8
C9 2 5 21
C10 -9 9 -8
C11 3240 570 14106
O12 -1922 -195 -7025
O13 2170 -1441 -4798
H14 64 6 16
H15 -518 82 -338
H16 70 30 -28
H17 42 -41 -10
H18 7 -5 5
H19 -12 -13 -2
H20 -2 -3 -2
H21 -2 5 0
H22 -480 249 687

N#CC/C=C/CC1CCC1:

Energy above the relaxed shape: 5622 meV

Positions:
N1 2.929 2.983 -1.691
C2 3.035 1.828 -1.780
C3 2.862 0.422 -1.873
C4 1.727 -0.249 -1.459
C5 0.499 0.635 -1.254
C6 -0.849 -0.195 -0.902
C7 -1.282 0.220 0.471
C8 -0.476 -0.444 1.690
C9 -1.824 -0.802 2.520
C10 -2.493 -0.493 1.019
H11 3.710 0.020 -1.125
H12 3.305 0.137 -2.735
H13 1.530 -1.121 -1.544
H14 0.570 1.533 -0.920
H15 -1.545 0.301 -1.676
H16 -0.750 -1.376 -0.998
H17 -1.295 1.316 0.769
H18 -0.073 -1.478 1.279
H19 0.345 0.084 2.305
H20 -1.922 0.039 3.148
H21 -1.976 -1.663 2.791
H22 -3.399 0.026 1.125
H23 -2.506 -1.637 0.585

Forces:
N1 505 -632 -76
C2 -1562 2121 335
C3 5850 -521 3638
C4 -6796 14515 1734
C5 2242 -12177 -930
C6 1390 2075 -1923
C7 868 -106 3174
C8 1102 -2526 99
C9 2717 10160 -7475
C10 871 -3940 1725
H11 -1047 702 -1234
H12 948 -1211 -3184
H13 -1710 -10937 -1190
H14 407 5947 1408
H15 402 -1465 1022
H16 -191 2677 11
H17 -183 -1011 -1227
H18 -321 2012 845
H19 -1184 -662 -1338
H20 -829 387 1179
H21 -1324 -8696 3436
H22 -1526 258 -630
H23 -627 3029 600

C/N=C(/CCC#N)OC(F)(F)F:

Energy above the relaxed shape: 4692 meV

Positions:
C1 -0.499 -1.569 -2.231
N2 -0.390 -0.425 -1.567
C3 0.057 -0.273 -0.273
C4 0.275 0.996 0.484
C5 -0.510 2.106 -0.219
C6 -0.085 3.286 0.653
N7 -0.158 4.211 1.446
O8 0.645 -1.436 0.231
C9 0.471 -1.822 1.606
F10 0.795 -3.040 1.726
F11 1.290 -1.080 2.301
F12 -0.715 -1.617 2.044
H13 -1.168 -1.349 -2.926
H14 -0.525 -2.340 -1.569
H15 0.336 -1.643 -2.775
H16 -0.038 0.882 1.446
H17 1.280 1.048 0.854
H18 -1.355 1.988 -0.336
H19 0.196 2.300 -1.162

Forces:
C1 742 -1147 1239
N2 1803 7703 8343
C3 -660 -2519 -5356
C4 -1336 -1676 -2091
C5 20632 4242 1600
C6 -2741 3904 2974
N7 906 -4191 -3627
O8 -719 -1124 1779
C9 1248 2543 -3098
F10 489 -2262 -30
F11 996 703 1222
F12 -2107 200 382
H13 -3770 -537 -2781
H14 -900 -2968 1099
H15 3612 -787 -2153
H16 -2275 -603 2712
H17 1350 977 -1428
H18 -14829 -1985 -2093
H19 -2443 -472 1309

CC#C[C@H](Br)CCC(F)F:

Energy above the relaxed shape: 949 meV

Positions:
C1 -2.474 0.056 2.654
C2 -2.023 -0.041 1.240
C3 -1.590 -0.070 0.124
C4 -1.022 -0.140 -1.211
Br5 -1.097 -2.106 -1.766
C6 0.412 0.314 -1.374
C7 1.366 -0.322 -0.391
C8 2.811 0.258 -0.550
F9 2.779 1.533 -0.330
F10 3.099 0.059 -1.880
H11 -3.444 0.640 2.708
H12 -2.604 -0.897 3.023
H13 -1.774 0.548 3.197
H14 -1.750 0.369 -1.912
H15 0.355 1.440 -1.093
H16 0.622 0.222 -2.448
H17 1.476 -1.326 -0.651
H18 1.108 -0.146 0.607
H19 3.446 -0.218 0.066

Forces:
C1 -2543 1176 -3277
C2 -469 329 1638
C3 683 -103 -942
C4 -1453 -520 -456
Br5 -95 662 43
C6 -1015 2581 635
C7 2020 1367 -1777
C8 -5076 -1192 -3025
F9 559 2657 503
F10 948 84 318
H11 1086 -803 -26
H12 -463 -2019 946
H13 2072 1469 1672
H14 1134 -665 516
H15 199 -1524 -752
H16 541 -44 571
H17 -59 -1853 162
H18 -834 -73 1466
H19 2766 -1531 1783

O=C(/C=C/c1cccs1)OCCl:

Energy above the relaxed shape: 144 meV

Positions:
O1 1.626 -2.228 -0.222
C2 0.578 -2.003 0.302
C3 -0.095 -0.699 0.312
C4 0.398 0.367 -0.331
C5 -0.170 1.704 -0.372
C6 0.382 2.759 -1.025
C7 -0.414 3.949 -0.877
C8 -1.526 3.714 -0.108
S9 -1.646 2.115 0.452
O10 -0.128 -2.921 1.020
C11 0.481 -4.234 1.053
Cl12 -0.087 -5.164 -0.364
H13 -1.022 -0.641 0.911
H14 1.312 0.252 -0.878
H15 1.283 2.687 -1.583
H16 -0.168 4.854 -1.351
H17 -2.303 4.422 0.145
H18 0.098 -4.718 1.918
H19 1.563 -4.167 0.979

Forces:
O1 791 -391 -460
C2 -386 532 307
C3 -1191 -14 783
C4 -200 222 82
C5 -130 -1205 547
C6 -1120 1017 338
C7 11 -1637 391
C8 -25 828 -239
S9 520 -184 -312
O10 630 -987 124
C11 -478 1178 -1115
Cl12 135 33 186
H13 582 2 -467
H14 401 -129 -243
H15 545 -7 -333
H16 94 1033 -317
H17 135 -71 -28
H18 -114 -248 609
H19 -198 30 147

C#C[C@H]1C[C@H]1/C=C/c1ccc(C#N)cc1:

Energy above the relaxed shape: 1992 meV

Positions:
C1 -1.224 3.632 1.732
C2 -0.076 3.682 1.326
C3 1.185 3.394 0.825
C4 2.264 2.701 1.533
C5 1.761 2.163 0.180
C6 0.793 0.905 0.303
C7 0.814 0.069 -0.724
C8 -0.068 -1.127 -0.751
C9 -1.138 -1.344 0.124
C10 -1.890 -2.466 0.068
C11 -1.627 -3.500 -0.843
C12 -2.379 -4.669 -0.942
N13 -3.097 -5.617 -1.100
C14 -0.541 -3.372 -1.778
C15 0.240 -2.083 -1.717
H16 -2.191 3.722 2.180
H17 1.600 4.335 0.344
H18 1.960 2.177 2.431
H19 3.219 3.027 1.491
H20 2.311 2.208 -0.630
H21 0.163 0.915 1.042
H22 1.499 0.136 -1.531
H23 -1.394 -0.567 0.853
H24 -2.684 -2.618 0.716
H25 -0.405 -4.052 -2.581
H26 1.052 -2.034 -2.504

Forces:
C1 555 418 49
C2 -2904 -1278 945
C3 2990 3692 -2333
C4 -2170 -2211 -7
C5 -5336 -2817 5961
C6 5737 3212 -5064
C7 -1690 -1608 1021
C8 1281 62 -1153
C9 358 1349 372
C10 451 -1174 -858
C11 2764 966 -1698
C12 -3648 -4014 -480
N13 2489 3007 605
C14 -117 4109 1946
C15 -1211 -3745 -1129
H16 242 5 -211
H17 -481 -1109 322
H18 203 -219 -190
H19 2633 1432 209
H20 2608 451 -3766
H21 -3356 -221 4089
H22 539 279 -490
H23 110 -372 -313
H24 -1377 -69 1198
H25 267 -637 -317
H26 -938 491 1290

C[C@H](CO)N(C)C:

Energy above the relaxed shape: 277 meV

Positions:
C1 0.531 -0.428 1.618
C2 0.341 0.518 0.486
C3 -0.765 1.487 0.888
O4 -1.056 2.383 -0.160
N5 0.011 -0.040 -0.832
C6 -1.046 -1.040 -0.802
C7 1.176 -0.559 -1.523
H8 1.381 -1.210 1.301
H9 0.947 0.014 2.490
H10 -0.292 -1.057 1.844
H11 1.242 1.114 0.327
H12 -0.444 2.068 1.752
H13 -1.663 0.929 1.184
H14 -0.893 1.868 -0.962
H15 -1.925 -0.648 -0.296
H16 -1.327 -1.282 -1.826
H17 -0.742 -1.971 -0.306
H18 0.896 -0.841 -2.536
H19 1.607 -1.445 -1.035
H20 1.943 0.212 -1.580

Forces:
C1 3347 -2970 -1449
C2 -692 926 -136
C3 -88 256 -297
O4 -64 80 4
N5 18 -108 114
C6 -9 -8 -13
C7 52 -40 18
H8 -1629 1463 639
H9 6 639 780
H10 -1012 -197 293
H11 34 -68 66
H12 15 -4 2
H13 27 3 -13
H14 -1 -4 -10
H15 -2 3 7
H16 3 1 15
H17 6 7 -2
H18 -7 1 -15
H19 -2 13 -4
H20 0 6 1

C=COC/C=C\c1ccc(OC)cc1:

Energy above the relaxed shape: 378 meV

Positions:
C1 -2.473 -3.096 -0.592
C2 -2.463 -2.609 0.650
O3 -1.388 -2.305 1.415
C4 -0.116 -2.557 0.814
C5 0.959 -2.144 1.763
C6 1.585 -0.959 1.745
C7 1.313 0.183 0.864
C8 2.279 1.015 0.407
C9 2.176 2.070 -0.397
C10 0.883 2.388 -0.824
O11 0.781 3.467 -1.642
C12 -0.514 3.795 -2.108
C13 -0.193 1.619 -0.394
C14 0.028 0.529 0.446
H15 -3.427 -3.278 -1.060
H16 -1.580 -3.324 -1.152
H17 -3.376 -2.394 1.186
H18 -0.042 -3.624 0.590
H19 -0.044 -2.001 -0.123
H20 1.266 -2.876 2.499
H21 2.403 -0.818 2.444
H22 3.383 0.756 0.768
H23 2.998 2.685 -0.732
H24 -0.390 4.661 -2.750
H25 -0.945 2.974 -2.682
H26 -1.179 4.050 -1.280
H27 -1.203 1.857 -0.691
H28 -0.821 -0.038 0.802

Forces:
C1 10 -27 -46
C2 5 15 21
O3 -8 3 9
C4 -3 -24 19
C5 -32 35 -54
C6 212 103 -13
C7 -2132 -647 108
C8 6052 -1763 2252
C9 -1258 1726 -1469
C10 -80 331 -268
O11 -73 -23 -4
C12 8 50 -5
C13 -25 7 -21
C14 -411 -214 98
H15 11 -1 6
H16 -20 11 15
H17 -1 0 4
H18 2 -1 -4
H19 7 15 -21
H20 -1 19 1
H21 11 9 -1
H22 -2280 531 -744
H23 63 -146 126
H24 -4 -7 4
H25 -12 -13 -2
H26 3 -6 -7
H27 10 -5 9
H28 -55 22 -18